## Geometry, computed (isolated molecules, Å, at the energy minimum)

### C(=N\c1ccc2nncnc2c1)/[C@@H]1C[C@@H]2CCCC[C@@H]2S1, C16H18N4S

Rotational constants (GHz): 0.628, 0.136, 0.126

39
C16H18N4S
C 3.6591 -4.1129 -1.7921
H 1.8917 0.7959 1.0555
H -1.9928 2.4348 -3.4182
H -1.7739 2.4860 2.5718
H 0.7454 -2.5822 3.0923
N 3.2426 -5.0528 0.2507
H -3.1806 2.1299 0.6843
C -2.1152 1.9363 0.5221
H -3.5368 1.3304 -1.7903
H 4.1408 -4.2625 -2.7480
H -1.8097 4.0625 0.5220
C 1.2422 -2.6878 2.1385
C -1.9859 0.7348 -0.4132
H 1.6296 -0.9066 -0.7622
H -2.8468 3.8007 -1.5824
C -1.6680 2.2085 -2.4021
C -1.4874 3.2014 -0.0658
C 1.9425 -3.8154 1.8256
H -2.5326 -0.1063 0.0165
C 0.8664 0.6604 1.4151
H -0.6167 1.9167 -2.4569
C 2.4432 -2.8656 -0.3773
C 1.7286 -1.6968 -0.0308
C -1.8103 3.4530 -1.5354
C -1.4214 1.7310 1.8681
N 3.0211 -2.9833 -1.5956
C 1.1481 -1.6085 1.2120
H -1.1916 4.2676 -1.9157
H -1.6239 0.7463 2.2878
C 0.0893 1.9153 1.6767
H 2.0376 -4.6438 2.5126
N 3.7972 -5.1517 -0.9239
H -2.3934 0.1733 -2.4526
C 2.5582 -3.9216 0.5524
N 0.3762 -0.4995 1.5923
H 0.5359 2.4119 2.5391
H -0.9415 0.4261 -0.4763
C -2.4771 1.0567 -1.8186
S 0.3100 3.0176 0.2221

### CCCOC(=O)c1cccc(C#N)c1, C11H11NO2

Rotational constants (GHz): 1.017, 0.405, 0.297

25
C11H11NO2
H 1.8617 -0.8476 3.4340
H 2.2951 -0.2965 1.8180
H -3.4056 2.3650 -2.4157
C -1.1787 0.4728 -0.6975
H 2.0484 -2.6450 0.9556
O 0.0509 -1.0051 0.6505
C -2.4063 0.9683 -1.1319
H 3.3598 -1.3979 2.6872
H -0.3915 -1.7148 2.5377
C 2.3182 -1.1512 2.4915
C -0.0482 2.0088 -2.1603
C -1.2771 2.5064 -2.5979
H 0.9583 0.6087 -0.8747
C 1.1706 2.5481 -2.6923
O -2.1898 -1.0896 0.7885
C -1.1844 -0.6164 0.3199
C 1.5796 -2.3385 1.8917
H -3.3097 0.5460 -0.7167
C -2.4535 1.9823 -2.0793
N 2.1546 2.9837 -3.1198
C 0.1195 -2.0543 1.6368
H 1.6322 -3.1940 2.5674
H -1.3006 3.2946 -3.3360
C 0.0063 0.9908 -1.2091
H -0.4097 -2.9246 1.2525

### CC(=O)[C@@H](C)C[C@H]1CC[C@@]23CCO[C@@H]2C[C@@H]3C1, C15H24O2

Rotational constants (GHz): 0.969, 0.285, 0.250

41
C15H24O2
H 2.7697 1.6748 0.0319
C -2.3642 -3.6194 -0.2229
H 2.7083 4.1858 -0.1640
H 1.7300 2.4472 -3.4020
H 1.3550 -0.1575 -1.0968
H 2.5732 3.6455 1.5101
C -0.7149 -0.6289 -0.6012
C -1.2679 -2.8996 0.5847
H 1.1332 4.1805 0.6347
C 0.9888 -0.0404 1.0563
H 2.0118 -0.2757 1.3699
H -1.8387 0.3566 1.6760
C -1.5462 -1.3819 0.4419
C 1.8129 2.2039 0.0843
H 0.1989 -0.0891 3.0624
H 0.3622 -1.6677 2.3273
H -1.2369 -2.2014 -2.0660
H 3.0216 2.9857 -2.2955
C -1.4519 -0.6607 1.7696
H -1.0241 0.4172 -0.5308
C 2.0771 3.6442 0.5408
H -1.8327 -0.6022 -2.5629
C -2.6859 -1.4174 -0.6049
H -0.2779 -3.1921 0.2367
C 2.2308 2.2530 -2.4588
C 0.7679 -0.6777 -0.3370
H -2.8542 -4.4122 0.3373
C 0.0490 -0.6389 2.1304
H -0.1426 1.8154 0.8456
H -2.0117 -1.1558 2.5662
C 0.8775 1.4895 1.0561
C 1.2407 2.2949 -1.3233
H 1.1094 1.8320 2.0680
H -3.4175 -0.6135 -0.5748
C -1.5923 -1.2343 -1.7120
H -1.3337 -3.1709 1.6377
H -1.9574 -4.0499 -1.1411
H 1.1278 -1.7096 -0.3262
H 2.7070 1.2719 -2.4881
O 0.0540 2.4477 -1.5182
O -3.3560 -2.6487 -0.5413

### CC(=O)[C@@H](C)C[C@H]1CC[C@@]23CCO[C@H]2C[C@@H]3C1, C15H24O2

Rotational constants (GHz): 0.950, 0.268, 0.239

41
C15H24O2
C -1.1850 0.7502 -1.1729
H 1.9880 0.0472 0.2391
C 1.2267 -2.7536 -0.2032
H -0.3395 -1.5293 -2.2384
C 0.5294 -0.9934 -1.8420
H -1.8946 1.4352 4.0750
H -1.8480 0.1457 2.0514
H -0.7494 -3.3403 -0.8426
C 1.6143 -2.0147 -1.4707
C -0.5966 1.7024 1.1032
C -1.6622 2.6809 1.5018
H -1.1570 0.9262 -2.2512
H -0.2193 -4.0170 0.7224
C -1.0234 2.0169 -0.3740
H -1.2576 4.1895 -0.1324
C -1.8347 3.2983 0.1009
H -0.1282 -0.0150 2.4497
C 1.8690 -2.9699 -2.6339
H 1.7422 1.2728 -0.9806
H -0.1347 2.4663 -0.8099
C 0.0923 -3.7459 -0.2814
H 2.5378 -1.4880 -1.2301
H -2.5633 2.0474 1.5148
C 0.0636 -0.0801 -0.7103
H 1.2560 2.7939 0.7024
H 2.6272 -3.7118 -2.3843
H -2.0952 0.1903 -0.9486
H -0.2829 -0.7133 0.1108
H 0.9573 -3.4942 -2.9210
C 0.9191 1.7983 0.9944
H 1.4336 1.5361 1.9196
C -0.9219 0.6948 2.2172
H 0.4300 -4.6406 -0.8056
H 0.9101 -0.3821 -2.6662
C 1.2587 0.7588 -0.1454
O -1.4388 3.0559 2.8443
O 1.8042 -2.5456 0.8438
H -2.8701 3.4409 -0.1946
H 2.2168 -2.4116 -3.5024
C -1.1000 1.7400 3.3958
H -0.1738 1.8582 3.9551

### O=C[C@@H]1CCC[C@H](OO)C1, C7H12O3

Rotational constants (GHz): 1.704, 1.442, 0.993

22
C7H12O3
H 1.4197 1.4244 -0.9155
H 1.8609 0.8022 1.4520
H -0.1077 2.8129 0.1062
O -1.0789 2.0846 -1.3487
C 0.9376 0.4867 0.9612
H 0.1982 -2.2031 -0.9119
O -0.0970 1.3943 1.3263
C 1.1552 0.4346 -0.5471
C -0.5531 -1.4350 -0.7141
H -2.1506 0.4414 -1.7383
H -1.4651 -1.7488 -1.2272
H 2.0105 -0.2177 -0.7369
H 0.2853 -0.7553 2.5779
C -1.1790 0.8830 -1.4492
H 0.2374 -0.2974 -2.3427
H -1.6101 -0.6450 0.9921
O 0.3339 2.7247 0.9677
H 1.2723 -1.5768 1.3732
C -0.7903 -1.3369 0.7888
C 0.4655 -0.8521 1.5078
C -0.0546 -0.1111 -1.3002
H -1.0902 -2.3098 1.1789

### O=C(O)[C@@H](Cl)Nc1cccs1, C6H6ClNO2S

Rotational constants (GHz): 1.755, 0.461, 0.399

17
C6H6ClNO2S
C 1.0676 0.8655 0.9563
H -1.1974 -1.3845 0.1208
H -0.0018 0.6110 -1.6400
O -2.4142 -1.5340 -1.8646
N -0.4692 -0.7439 -0.1601
Cl -1.8819 1.5763 -0.5874
C -1.7492 -0.5756 -2.1471
S 0.9847 -1.4880 1.9835
C 2.0455 -0.3342 2.6916
H 0.8522 1.7286 0.3467
O -1.7077 -0.0050 -3.3539
H 2.6331 -0.6056 3.5511
C 0.4426 -0.3414 0.8135
H 2.5847 1.7153 2.3260
C -0.8539 0.1416 -1.1605
H -2.3307 -0.4847 -3.9148
C 1.9956 0.8586 2.0389